Computed positions (Å), relaxed molecules. Atoms in the order of the SMILES, hydrogens last

C=C[C@H]1CC[C@@H](C(F)F)C1=O

atom x y z
C1 -2.635 -1.264 0.995
C2 -2.033 -0.078 1.056
C3 -0.555 0.130 0.996
C4 0.327 -1.042 0.570
C5 1.651 -0.386 0.147
C6 1.250 0.940 -0.507
C7 1.193 0.892 -2.014
F8 0.438 -0.167 -2.421
F9 2.438 0.702 -2.523
C10 -0.152 1.240 0.034
O11 -0.814 2.196 -0.278
H12 -3.711 -1.341 1.040
H13 -2.076 -2.185 0.900
H14 -2.625 0.825 1.146
H15 -0.207 0.490 1.976
H16 -0.128 -1.545 -0.282
H17 0.464 -1.773 1.363
H18 2.264 -0.185 1.024
H19 2.232 -1.014 -0.526
H20 1.908 1.770 -0.247
H21 0.770 1.795 -2.451

Bonds of each atom but hydrogen, with their lengths:
C1: C2 1.331, H12 1.080, H13 1.082
C2: C1 1.331, C3 1.494, H14 1.084
C3: C2 1.494, C4 1.527, C10 1.523, H15 1.101
C4: C3 1.527, C5 1.537, H16 1.089, H17 1.087
C5: C4 1.537, C6 1.532, H18 1.089, H19 1.089
C6: C5 1.532, C7 1.509, C10 1.532, H20 1.091
C7: C6 1.509, F8 1.363, F9 1.358, H21 1.089
F8: C7 1.363
F9: C7 1.358
C10: C3 1.523, C6 1.532, O11 1.204
O11: C10 1.204

Double bonds: C1=C2, C10=O11

CP(C)/C(=C\S)C1CC1

atom x y z
C1 0.284 1.409 2.112
P2 -0.626 -0.092 1.560
C3 -2.013 0.710 0.668
C4 0.463 -0.609 0.186
C5 1.274 -1.671 0.336
S6 1.433 -2.764 1.694
C7 0.480 0.183 -1.076
C8 0.963 -0.390 -2.378
C9 -0.502 -0.126 -2.178
H10 1.233 1.109 2.553
H11 -0.304 1.917 2.876
H12 0.474 2.104 1.294
H13 -2.599 -0.042 0.140
H14 -2.659 1.183 1.408
H15 -1.678 1.463 -0.045
H16 1.965 -1.935 -0.456
H17 0.433 -2.243 2.422
H18 0.681 1.239 -0.940
H19 1.513 0.264 -3.038
H20 1.279 -1.421 -2.399
H21 -1.139 -0.986 -2.031
H22 -0.957 0.700 -2.706

Bonds of each atom but hydrogen, with their lengths:
C1: P2 1.840, H10 1.089, H11 1.090, H12 1.090
P2: C1 1.840, C3 1.834, C4 1.828
C3: P2 1.834, H13 1.090, H14 1.090, H15 1.090
C4: P2 1.828, C5 1.345, C7 1.490
C5: C4 1.345, S6 1.750, H16 1.084
S6: C5 1.750, H17 1.342
C7: C4 1.490, C8 1.502, C9 1.508, H18 1.084
C8: C7 1.502, C9 1.502, H19 1.080, H20 1.079
C9: C7 1.508, C8 1.502, H21 1.080, H22 1.081

Double bond: C4=C5

CO[C@H](N)CSC

atom x y z
C1 -1.882 0.515 0.412
O2 -1.081 -0.070 -0.590
C3 0.033 0.740 -0.974
N4 0.560 0.294 -2.220
C5 1.132 0.748 0.084
S6 1.969 -0.833 0.332
C7 0.785 -1.683 1.393
H8 -1.378 0.549 1.381
H9 -2.176 1.533 0.137
H10 -2.774 -0.097 0.507
H11 -0.332 1.768 -1.093
H12 0.972 -0.624 -2.102
H13 -0.180 0.224 -2.905
H14 1.905 1.444 -0.236
H15 0.747 1.095 1.043
H16 -0.148 -1.863 0.868
H17 1.242 -2.631 1.668
H18 0.606 -1.105 2.298

Bonds of each atom but hydrogen, with their lengths:
C1: O2 1.410, H8 1.093, H9 1.095, H10 1.086
O2: C1 1.410, C3 1.430
C3: O2 1.430, N4 1.424, C5 1.526, H11 1.097
N4: C3 1.424, H12 1.013, H13 1.011
C5: C3 1.526, S6 1.806, H14 1.088, H15 1.090
S6: C5 1.806, C7 1.803
C7: S6 1.803, H16 1.086, H17 1.088, H18 1.089